Conformers (computed, gas phase, atoms numbered as in the SMILES, hydrogens last, ±0.004 eV)

CCCC(=O)Nc1cccc(CC)c1:

| conformer | shape | relative energy (eV) |
| --- | --- | --- |
| 1 | C1-C2-C3-C4 -66°; C2-C3-C4-O5 -38°; C3-C4-N6-C7 177°; C4-N6-C7-C8 -176°; C10-C11-C12-C13 103° | 0.000 |
| 2 | C1-C2-C3-C4 66°; C2-C3-C4-O5 41°; C3-C4-N6-C7 -177°; C4-N6-C7-C8 -1°; C10-C11-C12-C13 84° | 0.008 |
| 3 | C1-C2-C3-C4 64°; C2-C3-C4-O5 61°; C3-C4-N6-C7 175°; C4-N6-C7-C8 -165°; C10-C11-C12-C13 96° | 0.008 |
| 4 | C1-C2-C3-C4 179°; C2-C3-C4-O5 1°; C3-C4-N6-C7 -179°; C4-N6-C7-C8 180°; C10-C11-C12-C13 91° | 0.024 |
| 5 | C1-C2-C3-C4 -180°; C2-C3-C4-O5 1°; C3-C4-N6-C7 -179°; C4-N6-C7-C8 0°; C10-C11-C12-C13 89° | 0.032 |

CCCC(=O)Nc1cccc(CN)c1:

| conformer | shape | relative energy (eV) |
| --- | --- | --- |
| 1 | C1-C2-C3-C4 -67°; C2-C3-C4-O5 -33°; C3-C4-N6-C7 176°; C4-N6-C7-C8 4°; C10-C11-C12-N13 -152° | 0.000 |
| 2 | C1-C2-C3-C4 67°; C2-C3-C4-O5 40°; C3-C4-N6-C7 -176°; C4-N6-C7-C8 172°; C10-C11-C12-N13 -100° | 0.007 |
| 3 | C1-C2-C3-C4 -67°; C2-C3-C4-O5 -37°; C3-C4-N6-C7 177°; C4-N6-C7-C8 -1°; C10-C11-C12-N13 81° | 0.020 |
| 4 | C1-C2-C3-C4 179°; C2-C3-C4-O5 -1°; C3-C4-N6-C7 178°; C4-N6-C7-C8 0°; C10-C11-C12-N13 146° | 0.023 |
| 5 | C1-C2-C3-C4 179°; C2-C3-C4-O5 1°; C3-C4-N6-C7 180°; C4-N6-C7-C8 180°; C10-C11-C12-N13 -91° | 0.031 |

CCCC(=O)Nc1cccc(Cl)c1:

| conformer | shape | relative energy (eV) |
| --- | --- | --- |
| 1 | C1-C2-C3-C4 66°; C2-C3-C4-O5 43°; C3-C4-N6-C7 -177°; C4-N6-C7-C8 -1° | 0.000 |
| 2 | C1-C2-C3-C4 179°; C2-C3-C4-O5 0°; C3-C4-N6-C7 -179°; C4-N6-C7-C8 0° | 0.021 |
| 3 | C1-C2-C3-C4 180°; C2-C3-C4-O5 0°; C3-C4-N6-C7 -180°; C4-N6-C7-C8 180° | 0.025 |
| 4 | C1-C2-C3-C4 58°; C2-C3-C4-O5 -108°; C3-C4-N6-C7 -177°; C4-N6-C7-C8 -2° | 0.037 |

CCCC(=O)Nc1cccc(OC(C)=O)c1:

| conformer | shape | relative energy (eV) |
| --- | --- | --- |
| 1 | C1-C2-C3-C4 -66°; C2-C3-C4-O5 -40°; C3-C4-N6-C7 178°; C4-N6-C7-C8 -179°; C10-C11-O12-C13 -60° | 0.000 |
| 2 | C1-C2-C3-C4 66°; C2-C3-C4-O5 44°; C3-C4-N6-C7 -179°; C4-N6-C7-C8 -180°; C10-C11-O12-C13 73° | 0.001 |
| 3 | C1-C2-C3-C4 -68°; C2-C3-C4-O5 -28°; C3-C4-N6-C7 175°; C4-N6-C7-C8 -174°; C10-C11-O12-C13 65° | 0.002 |
| 4 | C1-C2-C3-C4 66°; C2-C3-C4-O5 37°; C3-C4-N6-C7 -178°; C4-N6-C7-C8 -5°; C10-C11-O12-C13 -132° | 0.004 |
| 5 | C1-C2-C3-C4 -180°; C2-C3-C4-O5 0°; C3-C4-N6-C7 -179°; C4-N6-C7-C8 -179°; C10-C11-O12-C13 -67° | 0.023 |

CCCC(=O)Nc1cccc([N+](=O)[O-])c1:

| conformer | shape | relative energy (eV) |
| --- | --- | --- |
| 1 | C1-C2-C3-C4 -67°; C2-C3-C4-O5 -38°; C3-C4-N6-C7 177°; C4-N6-C7-C8 1°; C10-C11-N12-O13 -180° | 0.000 |
| 2 | C1-C2-C3-C4 180°; C2-C3-C4-O5 0°; C3-C4-N6-C7 179°; C4-N6-C7-C8 1°; C10-C11-N12-O13 0° | 0.019 |
| 3 | C1-C2-C3-C4 -177°; C2-C3-C4-O5 54°; C3-C4-N6-C7 180°; C4-N6-C7-C8 -4°; C10-C11-N12-O13 -1° | 0.023 |
| 4 | C1-C2-C3-C4 60°; C2-C3-C4-O5 -105°; C3-C4-N6-C7 -178°; C4-N6-C7-C8 -1°; C10-C11-N12-O13 -1° | 0.036 |

CCc1cccc(NC(=O)CC(=O)O)c1:

| conformer | shape | relative energy (eV) |
| --- | --- | --- |
| 1 | C1-C2-C3-C4 90°; C6-C7-N8-C9 -178°; C7-N8-C9-O10 1°; N8-C9-C11-C12 -10°; C9-C11-C12-O13 10°; hydrogen bond N8-H···O13 1.90 Å | 0.000 |
| 2 | C1-C2-C3-C4 104°; C6-C7-N8-C9 -177°; C7-N8-C9-O10 -1°; N8-C9-C11-C12 -11°; C9-C11-C12-O13 13°; hydrogen bond N8-H···O13 1.89 Å | 0.000 |
| 3 | C1-C2-C3-C4 -89°; C6-C7-N8-C9 -1°; C7-N8-C9-O10 0°; N8-C9-C11-C12 4°; C9-C11-C12-O13 -5°; hydrogen bond N8-H···O13 1.89 Å | 0.007 |
| 4 | C1-C2-C3-C4 92°; C6-C7-N8-C9 175°; C7-N8-C9-O10 2°; N8-C9-C11-C12 -144°; C9-C11-C12-O13 152°; hydrogen bond O14-H···O10 1.73 Å | 0.042 |
| 5 | C1-C2-C3-C4 89°; C6-C7-N8-C9 1°; C7-N8-C9-O10 0°; N8-C9-C11-C12 -178°; C9-C11-C12-O13 178°; hydrogen bond O14-H···O10 1.68 Å | 0.071 |